Electron affinities of radicals, computed (isolated molecules, 298.15 K, from a machine-learned potential, ±0.5 kcal/mol)

radical	anion	electron affinity (kcal/mol)
CSCC=CC(=O)[CH]S	CSCC=CC(=O)[CH-]S	50.2
CSCC=CC(=O)C[S]	CSCC=CC(=O)C[S-]	62.8
[C]#CCC(=O)CC=C	[C-]#CCC(=O)CC=C	77.7
C#C[CH]C(=O)CC=C	C#C[CH-]C(=O)CC=C	51.4
C#CCC(=O)[CH]C=C	C#CCC(=O)[CH-]C=C	46.5
CC[N]C(=O)C(N)N	CC[N-]C(=O)C(N)N	67.8
CCNC(=O)[C](N)N	CCNC(=O)[C-](N)N	16.6
CCNC(=O)C([NH])N	CCNC(=O)C([NH-])N	37.7
C=CC([O])C1CO1	C=CC([O-])C1CO1	55.6
C=C(C)CC(=C)[O]	C=C(C)CC(=C)[O-]	44.8